Proton affinities (calculated, gas phase, 298.15 K, from a machine-learned potential, ±0.5 kcal/mol):

**C#CCCCC=O**

ion formed: atom | proton affinity (kcal/mol)
C#CCCCC=[OH+]: O | 193.6

**COC(=O)CC#CCF**

COC(=[OH+])CC#CCF: O | 199.6
C[OH+]C(=O)CC#CCF: O | 174.2